# Enthalpies of isomers (calculated, gas phase, 298.15 K, from a machine-learned potential, ±1.1 kJ/mol)

## C14H13N

| isomer | relative enthalpy (kJ/mol) |
| --- | --- |
| C=C(C)/C=C/C(=C)c1ccc(C#N)cc1 | 0 |
| C=C(C)/C=C\C(=C)c1ccc(C#N)cc1 | 20 |

## C10H10BrF3O2

| isomer | relative enthalpy (kJ/mol) |
| --- | --- |
| O[C@@H](Br)[C@H](O)Cc1ccc(C(F)(F)F)cc1 | 0 |
| O[C@H](Br)[C@H](O)Cc1ccc(C(F)(F)F)cc1 | 0 |